**Conformers, computed (gas phase, atoms numbered as in the SMILES, hydrogens last, ±0.4 kJ/mol)**

C=CCC(O)(O)C[S@@](C)=O:

conformer  shape                                                                                                                           ΔE (kJ/mol)
1          C1-C2-C3-C4 107°; C2-C3-C4-O5 59°; C3-C4-O5-H16 168°; C3-C4-O6-H17 55°; C3-C4-C7-S8 -174°; hydrogen bond O5-H···O10 1.81 Å      0.0
2          C1-C2-C3-C4 121°; C2-C3-C4-O5 -177°; C3-C4-O5-H16 -77°; C3-C4-O6-H17 -165°; C3-C4-C7-S8 -175°; hydrogen bond O6-H···O10 1.84 Å  0.3
3          C1-C2-C3-C4 -121°; C2-C3-C4-O5 -59°; C3-C4-O5-H16 166°; C3-C4-O6-H17 73°; C3-C4-C7-S8 -173°; hydrogen bond O5-H···O10 1.78 Å    1.9
4          C1-C2-C3-C4 122°; C2-C3-C4-O5 178°; C3-C4-O5-H16 167°; C3-C4-O6-H17 77°; C3-C4-C7-S8 -173°; hydrogen bond O5-H···O10 1.79 Å     2.5
5          C1-C2-C3-C4 120°; C2-C3-C4-O5 176°; C3-C4-O5-H16 84°; C3-C4-O6-H17 147°; C3-C4-C7-S8 -58°; hydrogen bond O5-H···O10 1.86 Å      7.0

C=CCC(O)(O)C[SiH3]:

conformer  shape                                                                                        ΔE (kJ/mol)
1          C1-C2-C3-C4 106°; C2-C3-C4-O5 61°; C3-C4-O5-H14 -176°; C3-C4-O6-H15 49°; C3-C4-C7-Si8 170°   0.0
2          C1-C2-C3-C4 105°; C2-C3-C4-O5 -57°; C3-C4-O5-H14 47°; C3-C4-O6-H15 -175°; C3-C4-C7-Si8 76°   2.3
3          C1-C2-C3-C4 -106°; C2-C3-C4-O5 -60°; C3-C4-O5-H14 172°; C3-C4-O6-H15 -46°; C3-C4-C7-Si8 77°  3.2
4          C1-C2-C3-C4 124°; C2-C3-C4-O5 177°; C3-C4-O5-H14 177°; C3-C4-O6-H15 62°; C3-C4-C7-Si8 172°   5.5
5          C1-C2-C3-C4 -120°; C2-C3-C4-O5 178°; C3-C4-O5-H14 59°; C3-C4-O6-H15 177°; C3-C4-C7-Si8 69°   5.9